**Geometry and vibrations (calculated, isolated molecules, Å, at the energy minimum)**

NCC/C(O)=C\c1ccco1, C8H11NO2

22
NCC/C(O)=C\c1ccco1
N 1.450 2.939 -1.347
C 1.626 1.950 -0.272
C 0.286 1.309 0.080
C -0.262 0.457 -1.027
O -0.280 1.032 -2.260
C -0.748 -0.793 -0.920
C -0.902 -1.630 0.244
C -1.322 -2.926 0.331
C -1.306 -3.274 1.717
C -0.879 -2.171 2.375
O -0.629 -1.157 1.497
H 1.002 3.772 -0.985
H 2.342 3.225 -1.726
H 2.066 2.385 0.629
H 2.311 1.184 -0.636
H 0.392 0.713 0.981
H -0.433 2.105 0.303
H 0.270 1.839 -2.219
H -1.090 -1.250 -1.839
H -1.607 -3.548 -0.499
H -1.576 -4.215 2.163
H -0.711 -1.945 3.411

Frequencies (harmonic, cm-1): 37, 48, 115, 130, 197, 260, 268, 315, 347, 397, 443, 494, 603, 635, 681, 728, 758, 791, 808, 838, 864, 873, 880, 898, 924, 952, 980, 1026, 1031, 1090, 1103, 1154, 1180, 1206, 1259, 1291, 1307, 1322, 1332, 1390, 1419, 1425, 1478, 1481, 1519, 1552, 1613, 1656, 1742, 3013, 3024, 3090, 3160, 3184, 3256, 3268, 3292, 3461, 3505, 3592
Zero-point energy: 115.3 kcal/mol
Entropy at 298.15 K (vibrations below 60 cm^-1 counted as 60): 421.7 J/(mol K)
Rotational constants (GHz): 2.928, 0.549, 0.476

Cc1c[nH]c2cc(S)ccc12, C9H9NS

20
Cc1c[nH]c2cc(S)ccc12
C -2.863 -0.465 0.732
C -1.439 -0.849 0.508
C -0.886 -2.092 0.625
N 0.463 -2.040 0.330
C 0.801 -0.750 0.017
C 2.028 -0.210 -0.370
C 2.071 1.151 -0.630
S 3.639 1.864 -1.043
C 0.917 1.953 -0.514
C -0.299 1.399 -0.160
C -0.371 0.028 0.118
H -2.950 0.281 1.523
H -3.304 -0.039 -0.169
H -3.458 -1.330 1.021
H -1.350 -3.025 0.897
H 1.091 -2.820 0.348
H 2.912 -0.822 -0.483
H 3.182 2.727 -1.956
H 0.994 3.014 -0.704
H -1.179 2.024 -0.088

Frequencies (harmonic, cm-1): 80, 91, 133, 179, 201, 243, 261, 301, 383, 398, 427, 472, 585, 607, 612, 614, 757, 761, 787, 798, 814, 862, 919, 945, 959, 1001, 1066, 1088, 1095, 1114, 1163, 1255, 1262, 1317, 1355, 1364, 1419, 1433, 1491, 1492, 1506, 1519, 1597, 1624, 1668, 2708, 3032, 3092, 3120, 3180, 3188, 3198, 3253, 3697
Zero-point energy: 97.9 kcal/mol
Entropy at 298.15 K (vibrations below 60 cm^-1 counted as 60): 414.6 J/(mol K)
Rotational constants (GHz): 2.595, 0.572, 0.471

CP(C)c1conc1C(=O)[C@H](O)c1ccc2c(c1)CCOC2, C16H18NO4P

40
CP(C)c1conc1C(=O)[C@H](O)c1ccc2c(c1)CCOC2
C -0.785 2.204 0.976
P 0.813 3.019 1.369
C 0.682 4.527 0.332
C 1.949 2.000 0.378
C 3.137 1.540 0.851
O 3.758 0.747 -0.036
N 2.953 0.634 -1.154
C 1.900 1.377 -0.913
C 0.865 1.450 -1.977
O 0.316 2.491 -2.270
C 0.463 0.148 -2.656
O -0.311 0.431 -3.785
C -0.294 -0.652 -1.606
C -1.676 -0.514 -1.491
C -2.352 -1.183 -0.481
C -1.667 -1.983 0.432
C -0.284 -2.127 0.319
C 0.388 -1.460 -0.704
C 0.463 -2.986 1.307
C -0.492 -3.910 2.039
O -1.585 -3.171 2.555
C -2.419 -2.722 1.510
H -1.570 2.712 1.536
H -1.030 2.243 -0.084
H -0.757 1.164 1.301
H 0.411 4.298 -0.696
H 1.633 5.057 0.351
H -0.074 5.176 0.776
H 3.648 1.691 1.786
H 1.369 -0.390 -2.940
H -0.498 1.379 -3.755
H -2.211 0.102 -2.198
H -3.427 -1.078 -0.395
H 1.462 -1.576 -0.795
H 1.233 -3.566 0.795
H 0.967 -2.348 2.036
H -0.011 -4.387 2.889
H -0.862 -4.691 1.364
H -3.164 -2.071 1.967
H -2.945 -3.577 1.066

Frequencies (harmonic, cm-1): 12, 31, 41, 57, 69, 94, 117, 130, 132, 149, 174, 195, 199, 209, 230, 237, 270, 288, 318, 340, 344, 357, 380, 405, 432, 434, 440, 473, 497, 522, 576, 585, 616, 640, 680, 690, 723, 730, 740, 766, 803, 824, 833, 870, 871, 886, 898, 914, 922, 927, 933, 958, 972, 974, 976, 988, 1019, 1033, 1096, 1126, 1139, 1143, 1157, 1157, 1174, 1230, 1237, 1242, 1255, 1264, 1274, 1299, 1310, 1318, 1325, 1332, 1348, 1370, 1387, 1412, 1417, 1433, 1459, 1462, 1471, 1473, 1475, 1481, 1486, 1496, 1511, 1541, 1577, 1628, 1660, 1756, 2973, 2991, 3034, 3035, 3038, 3059, 3081, 3097, 3116, 3121, 3124, 3131, 3145, 3162, 3166, 3206, 3269, 3723
Zero-point energy: 199.2 kcal/mol
Entropy at 298.15 K (vibrations below 60 cm^-1 counted as 60): 622.4 J/(mol K)
Rotational constants (GHz): 0.367, 0.191, 0.175

CSC[C@](O)(C#N)CC#N, C6H8N2OS

18
CSC[C@](O)(C#N)CC#N
C 1.824 -1.058 1.799
S 1.214 0.640 1.730
C 0.629 0.752 0.028
C -0.844 0.351 -0.131
O -1.658 1.038 0.782
C -0.994 -1.115 0.052
N -1.105 -2.256 0.199
C -1.381 0.748 -1.513
C -0.602 0.164 -2.602
N 0.043 -0.296 -3.443
H 2.275 -1.168 2.783
H 1.028 -1.784 1.683
H 2.589 -1.206 1.041
H 1.269 0.165 -0.630
H 0.711 1.802 -0.253
H -1.235 0.952 1.649
H -1.343 1.834 -1.578
H -2.420 0.437 -1.596

Frequencies (harmonic, cm-1): 49, 66, 96, 109, 153, 179, 196, 226, 263, 332, 364, 394, 403, 484, 516, 593, 648, 700, 725, 798, 857, 908, 959, 985, 1004, 1076, 1095, 1142, 1228, 1279, 1312, 1344, 1368, 1396, 1451, 1476, 1477, 1496, 2285, 2305, 3058, 3062, 3079, 3125, 3134, 3150, 3173, 3699
Zero-point energy: 84.7 kcal/mol
Entropy at 298.15 K (vibrations below 60 cm^-1 counted as 60): 442.5 J/(mol K)
Rotational constants (GHz): 1.601, 0.763, 0.756

CS(=O)(=O)O/C=C\Cc1ccccc1, C10H12O3S

26
CS(=O)(=O)O/C=C\Cc1ccccc1
C -1.762 -1.280 -0.403
S -2.360 0.010 -1.435
O -2.046 -0.269 -2.788
O -3.684 0.344 -1.033
O -1.389 1.217 -1.037
C -1.596 1.831 0.194
C -0.542 2.233 0.895
C 0.884 2.017 0.456
C 1.264 0.556 0.360
C 1.229 -0.261 1.491
C 1.567 -1.606 1.406
C 1.946 -2.156 0.185
C 1.987 -1.349 -0.947
C 1.645 -0.003 -0.858
H -1.845 -0.962 0.633
H -0.728 -1.487 -0.665
H -2.397 -2.142 -0.588
H -2.630 1.967 0.471
H -0.744 2.758 1.818
H 1.550 2.518 1.158
H 1.039 2.482 -0.518
H 0.932 0.159 2.444
H 1.537 -2.225 2.292
H 2.209 -3.202 0.117
H 2.276 -1.767 -1.902
H 1.658 0.617 -1.745

Frequencies (harmonic, cm-1): 32, 48, 81, 87, 96, 153, 202, 228, 277, 316, 331, 331, 410, 442, 447, 487, 516, 532, 579, 628, 670, 711, 750, 757, 781, 832, 860, 862, 918, 944, 956, 986, 989, 991, 1000, 1007, 1019, 1050, 1076, 1105, 1173, 1200, 1211, 1220, 1228, 1256, 1329, 1343, 1364, 1366, 1398, 1431, 1460, 1466, 1484, 1490, 1532, 1631, 1652, 1708, 3052, 3065, 3098, 3168, 3171, 3179, 3180, 3188, 3194, 3197, 3208, 3226
Zero-point energy: 129.2 kcal/mol
Entropy at 298.15 K (vibrations below 60 cm^-1 counted as 60): 479.6 J/(mol K)
Rotational constants (GHz): 0.990, 0.486, 0.400

CC[C@]1(CO)CO[C@H](F)C1, C7H13FO2

23
CC[C@]1(CO)CO[C@H](F)C1
C 1.213 -0.297 -2.065
C 1.295 0.222 -0.637
C -0.022 0.157 0.135
C -1.148 0.872 -0.597
O -0.730 2.197 -0.888
C 0.134 0.760 1.536
O -0.749 0.007 2.375
C -0.653 -1.302 1.963
F 0.479 -1.888 2.529
C -0.483 -1.283 0.450
H 2.200 -0.309 -2.525
H 0.572 0.335 -2.678
H 0.820 -1.314 -2.099
H 2.035 -0.354 -0.075
H 1.640 1.257 -0.648
H -2.036 0.874 0.044
H -1.392 0.332 -1.516
H -1.475 2.680 -1.247
H 1.160 0.654 1.896
H -0.165 1.802 1.588
H -1.507 -1.853 2.347
H -1.432 -1.514 -0.033
H 0.243 -2.034 0.146

Frequencies (harmonic, cm-1): 33, 104, 133, 163, 206, 232, 252, 297, 328, 352, 392, 433, 516, 538, 635, 778, 798, 817, 846, 933, 952, 972, 994, 1022, 1025, 1056, 1080, 1093, 1154, 1169, 1189, 1202, 1234, 1256, 1289, 1313, 1317, 1357, 1361, 1382, 1391, 1411, 1418, 1452, 1485, 1496, 1507, 1512, 1527, 1532, 3002, 3035, 3038, 3045, 3051, 3062, 3082, 3112, 3122, 3124, 3131, 3145, 3862
Zero-point energy: 125.4 kcal/mol
Entropy at 298.15 K (vibrations below 60 cm^-1 counted as 60): 413.9 J/(mol K)
Rotational constants (GHz): 2.066, 0.985, 0.801